# Calculated isomers of C6H15N3O2 (gas phase, 298.15 K, from a machine-learned potential, ±0.9 kJ/mol)

isomer: ΔH relative to the lowest isomer listed (kJ/mol)
CCO[C@@]1(N)C[C@H](O)NCN1: 0
CCO[C@@]1(N)C[C@@H](O)NCN1: 4